A distorted molecule: calculated positions (Å), displacements from the relaxed shape (Å), forces (kJ/mol/Å, ±0.9) and work on the way back, half of force times distance (kJ/mol); atoms in the order of the SMILES, hydrogens last

SC/C=C/CCl

{"atoms": ["S", "C", "C", "C", "C", "Cl", "H", "H", "H", "H", "H", "H", "H"],
 "positions": [[0.365, -0.791, 2.809], [-0.044, -1.365, 1.259], [0.382, -0.413, 0.154], [-0.392, 0.225, -0.761], [0.165, 1.137, -1.761], [-0.458, 2.797, -1.424], [-0.124, 0.387, 2.742], [-1.152, -1.58, 1.076], [0.396, -2.312, 1.104], [1.507, -0.285, -0.005], [-1.358, 0.159, -0.618], [-0.246, 0.91, -2.74], [1.248, 1.244, -1.803]],
 "displacements": [[-0.062, 0.009, -0.02], [0.02, 0.004, 0.088], [-0.033, 0.034, 0.049], [0.008, 0.003, -0.049], [0.07, -0.011, 0.002], [0.013, -0.027, 0.024], [0.041, -0.009, -0.004], [-0.009, -0.083, -0.052], [-0.002, 0.039, 0.027], [0.019, 0.023, -0.035], [0.117, 0.048, 0.008], [0.039, 0.019, 0.008], [0.068, 0.063, -0.015]],
 "forces": [[134.9, -110.6, 253.8], [-279.9, 72.3, -336.4], [177.9, 12.0, -129.0], [508.7, -77.3, 168.6], [-45.0, 57.4, -60.9], [0.5, 20.5, 1.6], [-77.1, 160.0, -26.7], [112.7, 40.7, 60.2], [84.1, -98.1, 1.7], [-142.9, -20.8, 56.1], [-480.7, -16.5, 9.6], [24.0, -1.0, -15.2], [-17.4, -38.8, 16.6]],
 "work": [[7.2], [17.5], [5.9], [2.2], [2.0], [0.3], [2.2], [3.8], [2.0], [2.6], [28.5], [-0.4], [1.9]]}

Sum of the work: 75.6 kJ/mol. Energy above the relaxed shape: 72.1 kJ/mol